# Torsional energies, calculated (gas phase, the rest relaxed at each angle, atoms numbered as in the SMILES, hydrogens last, machine-learned potential, ±0.4 kJ/mol)

## ClCC1C=CC=C1

Cl1-C2-C3-C4 angle (degrees): torsional energy (kJ/mol)
0: 27
30: 15
60: 1
90: 7
120: 20
150: 9
180: 0
210: 9
240: 20
270: 7
300: 1
330: 15

## C1=C[C@@H](C2CC2)C1

C2-C3-C4-C5 angle (degrees): torsional energy (kJ/mol)
0: 7
30: 0
60: 7
90: 18
120: 8
150: 4
180: 13
210: 15
240: 4
270: 0
300: 9
330: 16

## COC(=O)C(C)=N

C1-O2-C3-O4 angle (degrees): torsional energy (kJ/mol)
0: 0
30: 12
60: 35
90: 46
120: 41
150: 30
180: 28
210: 30
240: 41
270: 46
300: 35
330: 12

## C/C(N)=N/O

C2-N4-O5-H11 angle (degrees): torsional energy (kJ/mol)
0: 39
30: 31
60: 27
90: 22
120: 13
150: 4
180: 0
210: 4
240: 13
270: 22
300: 27
330: 31